Deprotonation enthalpies, computed (isolated molecules, 298.15 K, ±2 kJ/mol)

CC(=O)OC(CCO)CP(C)C

ion formed: atom; deprotonation enthalpy (kJ/mol)
- [CH2-]C(=O)OC(CCO)CP(C)C: C; 1504.4
- CC(=O)OC(CC[O-])CP(C)C: O; 1544.5

O=[N+]([O-])C(c1ccccc1)c1cccs1

- O=[N+]([O-])[C-](c1ccccc1)c1cccs1: C; 1392.7